# Calculated reaction thermochemistry (isolated molecules, 298.15 K, ±0.4 to 0.9 kcal/mol)

reaction: type | ΔH (kcal/mol) | ΔG (kcal/mol)
- C=CCC(F)CC(=C)C + [H][H] → C=C(C)CC(F)CCC: hydrogenation of the C=C bond | -30.2 | -22.0
- C=CCC(F)CC(=C)C + Br → C=C(C)CC(F)CC(C)Br: addition of hydrogen bromide to the C=C bond | -19.6 | -8.3
- C=CCC(F)CC(=C)C + ClCl → C=CC(Cl)C(F)CC(=C)C + Cl: chlorination of a saturated carbon | -28.6 | -28.0
- C=CCC(F)CC(=C)C + [H][H] → C=CCC(F)CC(C)C: hydrogenation of the C=C bond | -28.1 | -19.5
- C=CCC(F)CC(=C)C + O → C=CCC(F)CC(C)(C)O: addition of water to the C=C bond | -13.5 | -1.8
- C=CCC(F)CC(=C)C + Cl → C=C(C)CC(F)CC(C)Cl: addition of hydrogen chloride to the C=C bond | -18.1 | -7.2
- C=CCC(F)CC(=C)C + C=CC=C → C=CCC(F)CC1(C)CC=CCC1: Diels-Alder reaction with 1,3-butadiene | -37.1 | -21.5
- C=CCC(F)CC(=C)C + ClCl → C=CCC(F)C(Cl)C(=C)C + Cl: chlorination of a saturated carbon | -28.9 | -28.5
- N#CC=CS + BrBr → N#CC(Br)C(S)Br: addition of bromine to the C=C bond | -15.3 | -4.4
- N#CC=CS + O → NC(=O)C=CS: addition of water to the C≡N bond | -19.1 | -8.1
- N#CC=CS + Br → N#CC(Br)CS: addition of hydrogen bromide to the C=C bond | -8.5 | 1.8
- N#CC=CS + C=CC=C → N#CC1CC=CCC1S: Diels-Alder reaction with 1,3-butadiene | -37.4 | -22.8
- N#CC=CS + C → C=CS + CC#N: exchange of groups with methane | 5.2 | 3.9
- N#CC=CS + Cl → N#CCC(S)Cl: addition of hydrogen chloride to the C=C bond | -8.1 | 2.3
- N#CC=CS + C → C#N + CC=CS: exchange of groups with methane | 11.2 | 10.4
- N#CC=CS + Br → N#CCC(S)Br: addition of hydrogen bromide to the C=C bond | -10.0 | 0.5
- CCC(N)NC(=O)c1ccccc1 + ClCl → CCC(N)NC(=O)c1ccccc1Cl + Cl: chlorination of the aromatic ring | -26.5 | -25.5
- CCC(N)NC(=O)c1ccccc1 + ClCl → CCC(N)NC(=O)c1cccc(Cl)c1 + Cl: chlorination of the aromatic ring | -29.3 | -28.4
- CCC(N)NC(=O)c1ccccc1 + ClCl → NC(CCCl)NC(=O)c1ccccc1 + Cl: chlorination of a saturated carbon | -29.3 | -27.7
- CCC(N)NC(=O)c1ccccc1 + ClCl → CC(Cl)C(N)NC(=O)c1ccccc1 + Cl: chlorination of a saturated carbon | -31.6 | -30.4
- CCC(N)NC(=O)c1ccccc1 + C → CCC(N)NC=O + Cc1ccccc1: exchange of groups with methane | 9.1 | 6.0
- CCC(N)NC(=O)c1ccccc1 + O[N+](=O)[O-] → CCC(N)NC(=O)c1cccc([N+](=O)[O-])c1 + O: nitration of the aromatic ring with nitric acid | -28.9 | -27.2
- CCC(N)NC(=O)c1ccccc1 + O[N+](=O)[O-] → CCC(N)NC(=O)c1ccc([N+](=O)[O-])cc1 + O: nitration of the aromatic ring with nitric acid | -30.0 | -28.4
- CCC(N)NC(=O)c1ccccc1 + O → CCC(N)N + O=C(O)c1ccccc1: hydrolysis of the C(=O)-N bond | 5.6 | 4.1
- CC#CCOC + ClCl → COCC#CCCl + Cl: chlorination of a saturated carbon | -24.1 | -23.4
- CC#CCOC + C → C#CC + CCOC: exchange of groups with methane | 3.0 | 2.9
- CC#CCOC + C → CC#CC + COC: exchange of groups with methane | 2.4 | 1.9
- CC#CCOC + ClCl → CC#CCOCCl + Cl: chlorination of a saturated carbon | -32.7 | -31.9
- CC#CCOC + [H][H] → CC=CCOC: hydrogenation of the C#C bond to C=C | -40.1 | -30.5
- N#Cc1ccc(C(F)(F)F)cc1O + ClCl → N#Cc1c(O)cc(C(F)(F)F)cc1Cl + Cl: chlorination of the aromatic ring | -26.6 | -26.0
- N#Cc1ccc(C(F)(F)F)cc1O + O[N+](=O)[O-] → N#Cc1c(O)cc(C(F)(F)F)cc1[N+](=O)[O-] + O: nitration of the aromatic ring with nitric acid | -22.7 | -21.0
- N#Cc1ccc(C(F)(F)F)cc1O + O[N+](=O)[O-] → N#Cc1ccc(C(F)(F)F)c([N+](=O)[O-])c1O + O: nitration of the aromatic ring with nitric acid | -19.3 | -17.1
- N#Cc1ccc(C(F)(F)F)cc1O + ClCl → N#Cc1cc(Cl)c(C(F)(F)F)cc1O + Cl: chlorination of the aromatic ring | -24.4 | -23.8
- N#Cc1ccc(C(F)(F)F)cc1O + C → Cc1ccc(C#N)c(O)c1 + FC(F)F: exchange of groups with methane | 2.8 | 0.4
- N#Cc1ccc(C(F)(F)F)cc1O + O → NC(=O)c1ccc(C(F)(F)F)cc1O: addition of water to the C≡N bond | -23.7 | -11.9
- N#Cc1ccc(C(F)(F)F)cc1O + C → C#N + Cc1ccc(C(F)(F)F)cc1O: exchange of groups with methane | 7.7 | 7.0